**Electron affinities of radicals (calculated, gas phase, 298.15 K, ±2 kJ/mol)**

| radical | anion | electron affinity (kJ/mol) |
| --- | --- | --- |
| CN(C)C(=O)[CH]CC=O | CN(C)C(=O)[CH-]CC=O | 189 |
| CN(C)C(=O)C[CH]C=O | CN(C)C(=O)C[CH-]C=O | 217 |